# Deprotonation enthalpies of O=C(CBr)SC[N+](=O)[O-], computed (gas phase, 298.15 K, machine-learned potential, ±0.02 eV)

ion formed                  atom  deprotonation enthalpy (eV)
O=C([CH-]Br)SC[N+](=O)[O-]  C     14.617
O=C(CBr)S[CH-][N+](=O)[O-]  C     14.679